Bond lengths and angles of O=C(O)C(Nc1ccc(F)cc1)C(=O)O (computed, gas phase, atoms numbered as in the SMILES, hydrogens last)

bond	length (Å)
O1=C2	1.208
C2-O3	1.319
C2-C4	1.529
C4-N5	1.441
N5-C6	1.416
C6:C7	1.393
C7:C8	1.392
C8:C9	1.380
C9-F10	1.342
C9:C11	1.384
C11:C12	1.387
C4-C13	1.537
C13=O14	1.200
C13-O15	1.325
C12:C6	1.395

angle	value (degrees)
O1-C2-O3	123.6
O1-C2-C4	121.5
O3-C2-C4	114.9
C2-C4-N5	112.4
C2-C4-C13	110.1
N5-C4-C13	110.0
C4-N5-C6	118.1
N5-C6-C7	121.5
N5-C6-C12	119.1
C7-C6-C12	119.4
C6-C7-C8	120.3
C7-C8-C9	119.0
C8-C9-F10	119.2
C8-C9-C11	121.8